# Heats of reaction, computed (isolated molecules, 298.15 K, ±0.6 kcal/mol)

reaction                                             type                                reaction enthalpy (kcal/mol)  Gibbs energy of reaction (kcal/mol)
CC(=O)N(C)CN + ClCl → CN(CN)C(=O)CCl + Cl            chlorination of a saturated carbon  -24.9                         -24.1
CC(=O)N(C)CN + O → CC(=O)O + CNCN                    hydrolysis of the C(=O)-N bond      6.0                           4.5
CC(=O)N(C)CN + ClCl → CC(=O)N(C)C(N)Cl + Cl          chlorination of a saturated carbon  -32.7                         -31.5
CC(=O)N(C)CN + C → CC + CN(C=O)CN                    exchange of groups with methane     6.8                           6.1
CC(=O)N(C)CN(C)C + ClCl → CC(=O)N(C)C(Cl)N(C)C + Cl  chlorination of a saturated carbon  -31.8                         -30.6
CC(=O)N(C)CN(C)C + C → CC + CN(C)CN(C)C=O            exchange of groups with methane     5.9                           4.9
CC(=O)N(C)CN(C)C + ClCl → CC(=O)N(C)CN(C)CCl + Cl    chlorination of a saturated carbon  -34.1                         -33.5
CC(=O)N(C)CN(C)C + O → CC(=O)O + CNCN(C)C            hydrolysis of the C(=O)-N bond      5.4                           3.9